# Calculated conformers (isolated molecules, atoms numbered as in the SMILES, hydrogens last, from a machine-learned potential, ±0.4 kJ/mol)

## O=S(=O)(Nc1cnc[nH]1)[C@@]12CCC[C@H]1C[C@H](CCO)C2

conformer	shape	relative energy (kJ/mol)
1	O1-S2-N4-C5 172°; S2-N4-C5-C6 129°; O1-S2-C10-C11 -174°; C15-C16-C17-C18 170°; C16-C17-C18-O19 65°; hydrogen bond N9-H···O3 2.27 Å	0.0
2	O1-S2-N4-C5 25°; S2-N4-C5-C6 139°; O1-S2-C10-C11 -46°; C15-C16-C17-C18 73°; C16-C17-C18-O19 -177°; hydrogen bond N9-H···O1 2.21 Å	0.8
3	O1-S2-N4-C5 -26°; S2-N4-C5-C6 -138°; O1-S2-C10-C11 -176°; C15-C16-C17-C18 72°; C16-C17-C18-O19 -176°; hydrogen bond N9-H···O1 2.22 Å	0.8
4	O1-S2-N4-C5 27°; S2-N4-C5-C6 138°; O1-S2-C10-C11 -44°; C15-C16-C17-C18 177°; C16-C17-C18-O19 177°; hydrogen bond N9-H···O1 2.23 Å	1.2
5	O1-S2-N4-C5 26°; S2-N4-C5-C6 140°; O1-S2-C10-C11 -47°; C15-C16-C17-C18 -62°; C16-C17-C18-O19 66°; hydrogen bond N9-H···O1 2.20 Å	6.6

## O=S(=O)(c1nc[nH]n1)[C@@]12CCN[C@@]1(/C=N\c1nnsn1)CNCS2

conformer	shape	relative energy (kJ/mol)
1	O1-S2-C4-N5 -137°; O1-S2-C9-C10 -35°; N12-C13-C14-N15 38°; C14-N15-C16-N17 -110°; S2 on C9 axial; C10 on C9 equatorial; N12 on C13 equatorial; C14 on C13 axial	0.0
2	O1-S2-C4-N5 -7°; O1-S2-C9-C10 -170°; N12-C13-C14-N15 32°; C14-N15-C16-N17 70°; S2 on C9 axial; C10 on C9 equatorial; N12 on C13 equatorial; C14 on C13 axial	8.6
3	O1-S2-C4-N5 -7°; O1-S2-C9-C10 -170°; N12-C13-C14-N15 36°; C14-N15-C16-N17 -110°; S2 on C9 axial; C10 on C9 equatorial; N12 on C13 equatorial; C14 on C13 axial	9.2
4	O1-S2-C4-N5 -164°; O1-S2-C9-C10 180°; N12-C13-C14-N15 79°; C14-N15-C16-N17 -66°; S2 on C9 axial; C10 on C9 equatorial; N12 on C13 equatorial; C14 on C13 axial; hydrogen bond N12-H···N17 2.23 Å	11.0
5	O1-S2-C4-N5 49°; O1-S2-C9-C10 -29°; N12-C13-C14-N15 74°; C14-N15-C16-N17 117°; S2 on C9 axial; C10 on C9 equatorial; N12 on C13 equatorial; C14 on C13 axial; hydrogen bond N12-H···N20 2.25 Å	12.8

## O=S(=O)(c1nc[nH]n1)[C@@]12CCN[C@]1(/C=N/c1nnsn1)CNCS2

conformer	shape	relative energy (kJ/mol)
1	O1-S2-C4-N5 53°; O1-S2-C9-C10 -41°; N12-C13-C14-N15 12°; C14-N15-C16-N17 33°; S2 on C9 axial; C10 on C9 equatorial; N12 on C13 axial; C14 on C13 equatorial	0.0
2	O1-S2-C4-N5 -173°; O1-S2-C9-C10 -166°; N12-C13-C14-N15 21°; C14-N15-C16-N17 -142°; S2 on C9 axial; C10 on C9 equatorial; N12 on C13 axial; C14 on C13 equatorial	2.4
3	O1-S2-C4-N5 -176°; O1-S2-C9-C10 -175°; N12-C13-C14-N15 16°; C14-N15-C16-N17 -146°; S2 on C9 axial; C10 on C9 equatorial; N12 on C13 axial; C14 on C13 equatorial	5.1
4	O1-S2-C4-N5 174°; O1-S2-C9-C10 179°; N12-C13-C14-N15 -128°; C14-N15-C16-N17 -14°; S2 on C9 axial; C10 on C9 equatorial; N12 on C13 axial; C14 on C13 equatorial	8.2
5	O1-S2-C4-N5 -4°; O1-S2-C9-C10 -178°; N12-C13-C14-N15 -128°; C14-N15-C16-N17 -163°; S2 on C9 axial; C10 on C9 equatorial; N12 on C13 axial; C14 on C13 equatorial	8.6

## Cc1cccc(O[C@@H](B(O)O)c2cc(N)ccc2S(N)(=O)=O)c1

conformer	shape	relative energy (kJ/mol)
1	C5-C6-O7-C8 178°; C6-O7-C8-B9 173°; O7-C8-B9-O10 20°; C8-B9-O10-H31 177°; C8-B9-O11-H32 1°; hydrogen bond O11-H···O21 1.80 Å	0.0
2	C5-C6-O7-C8 179°; C6-O7-C8-B9 172°; O7-C8-B9-O10 19°; C8-B9-O10-H31 178°; C8-B9-O11-H32 1°; hydrogen bond O11-H···O21 1.80 Å	0.2
3	C5-C6-O7-C8 175°; C6-O7-C8-B9 166°; O7-C8-B9-O10 92°; C8-B9-O10-H31 4°; C8-B9-O11-H32 174°	9.7
4	C5-C6-O7-C8 -2°; C6-O7-C8-B9 77°; O7-C8-B9-O10 -169°; C8-B9-O10-H31 2°; C8-B9-O11-H32 -6°; hydrogen bond O10-H···O21 1.85 Å	18.6

## CC(=O)N[C@@H](Br)Cc1ccc(C)cc1

conformer	shape	relative energy (kJ/mol)
1	C1-C2-N4-C5 -169°; C2-N4-C5-Br6 85°; N4-C5-C7-C8 -50°; C5-C7-C8-C9 -89°	0.0
2	C1-C2-N4-C5 -174°; C2-N4-C5-Br6 85°; N4-C5-C7-C8 -51°; C5-C7-C8-C9 -90°	0.8
3	C1-C2-N4-C5 -179°; C2-N4-C5-Br6 94°; N4-C5-C7-C8 61°; C5-C7-C8-C9 71°	4.3
4	C1-C2-N4-C5 14°; C2-N4-C5-Br6 76°; N4-C5-C7-C8 -51°; C5-C7-C8-C9 -90°	6.3
5	C1-C2-N4-C5 14°; C2-N4-C5-Br6 76°; N4-C5-C7-C8 -50°; C5-C7-C8-C9 90°	6.4

## C=CCC#CCc1ccco1

conformer	shape	relative energy (kJ/mol)
1	C1-C2-C3-C4 -2°; C5-C6-C7-C8 -3°	0.0
2	C1-C2-C3-C4 1°; C5-C6-C7-C8 1°	0.8
3	C1-C2-C3-C4 0°; C5-C6-C7-C8 -1°	1.3
4	C1-C2-C3-C4 122°; C5-C6-C7-C8 0°	3.2